Geometry (computed, isolated molecules, Å, at the energy minimum)

54
C19H30N4O
H 0.985 0.888 -1.699
C -0.356 -1.446 -2.202
H -2.698 -0.476 -3.472
C 2.412 2.581 1.051
C -2.775 -1.966 3.027
H 0.410 3.373 1.044
C 1.020 2.721 0.414
C 2.116 -0.314 -0.315
H 4.256 -0.131 -0.476
C -1.727 -2.085 -2.428
N -0.757 -1.259 0.230
C 0.264 1.403 0.269
C -1.415 -2.001 2.796
H 2.219 -0.242 0.769
N -1.839 -0.372 4.314
C -0.886 -0.983 3.623
C 3.477 1.746 -1.182
H 3.763 3.625 -0.236
H 3.419 -0.209 -2.007
C 0.820 0.377 -0.744
C -0.401 -0.526 -0.989
O 0.521 -3.159 0.044
H 1.089 3.220 -0.558
C -2.846 -1.048 -2.551
H -1.875 1.412 0.757
C 3.598 2.592 0.082
H -0.240 -3.642 2.262
C -1.231 1.576 -0.112
H 2.565 3.402 1.754
H -1.347 -0.778 0.886
H -3.609 0.719 -1.552
H -3.170 -0.584 -0.460
N -2.974 -0.988 3.934
H -3.843 -0.691 4.336
C -2.870 -0.066 -1.376
N -0.741 -2.849 1.899
H -0.090 -0.826 -3.064
C 3.372 0.232 -1.008
H -1.942 -2.762 -1.598
H 2.631 2.105 -1.772
H -3.810 -1.550 -2.645
H -1.699 -2.699 -3.330
H -3.577 -2.555 2.621
H -1.226 1.003 -2.168
H -1.442 2.586 -0.467
H 0.405 -2.213 -2.086
C -0.254 -2.445 0.658
H 0.142 -0.682 3.735
H 4.497 2.295 0.628
H 2.431 1.672 1.654
H 0.306 0.916 1.249
H 2.049 -1.380 -0.532
H 4.359 1.945 -1.794
C -1.488 0.538 -1.212

Structure: O=C(Nc1cn[nH]c1)N[C@@]12CCCC[C@H]1C[C@@H]1CCCCCC[C@H]12